## Electron affinities of radicals (calculated, isolated molecules, 298.15 K, ±0.02 eV)

| radical | anion | electron affinity (eV) |
| --- | --- | --- |
| [O]CNCO | [O-]CNCO | 2.637 |
| OC[N]CO | OC[N-]CO | 1.777 |
| [S]C1OCCCS1 | [S-]C1OCCCS1 | 2.419 |
| [O]C(Br)=CC(=O)CS | O=C(C=C([O-])Br)CS | 3.889 |
| O=C(C=C(O)Br)C[S] | O=C(C=C(O)Br)C[S-] | 2.840 |
| CS[CH]C(=O)OCN | CS[CH-]C(=O)OCN | 1.789 |
| [C]#CC=C[N+](=O)[O-] | [C-]#CC=C[N+](=O)[O-] | 4.087 |
| COCC=CC=CC[O] | COCC=CC=CC[O-] | 2.204 |